Computed bond strengths of CC(C)(C#N)CC1CC1 (isolated molecules, 298.15 K, from a machine-learned potential, ±2 kJ/mol):

bond: radicals formed | bond dissociation enthalpy (kJ/mol)
- C-C: C[C](C)C#N + [CH2]C1CC1 | 322
- C-C: [CH3] (methyl radical) + C[C](C#N)CC1CC1 | 337
- C-H: CC(C)(C#N)[CH]C1CC1 + [H] (hydrogen atom) | 410
- C-C: [CH2]C(C)(C)C#N + [CH]1CC1 | 420
- C-H: [CH2]C(C)(C#N)CC1CC1 + [H] (hydrogen atom) | 433
- C-H: CC(C)(C#N)C[C]1CC1 + [H] (hydrogen atom) | 443
- C-H: CC(C)(C#N)CC1[CH]C1 + [H] (hydrogen atom) | 456
- C-C: C[C](C)CC1CC1 + [C]#N | 497